# Effects of one substituent, computed (gas phase, 298.15 K, ±0.02 eV)

## Bond dissociation enthalpy

substituent: molecule; product; bond dissociation enthalpy (eV)
isopropyl: CC(C)CNCN(C)C; CC(C)CN[CH]N(C)C + [H]; 3.957
acetamido: CC(=O)NCNCN(C)C; CC(=O)NCN[CH]N(C)C + [H]; 4.040
methoxycarbonyl: COC(=O)CNCN(C)C; COC(=O)CN[CH]N(C)C + [H]; 4.039
methylthio: CSCNCN(C)C; CSCN[CH]N(C)C + [H]; 3.964
ethynyl: C#CCNCN(C)C; C#CCN[CH]N(C)C + [H]; 4.014
ethyl: CCCNCN(C)C; CCCN[CH]N(C)C + [H]; 3.988
phenyl: CN(C)CNCc1ccccc1; CN(C)[CH]NCc1ccccc1 + [H]; 3.997
bromo: CN(C)CNCBr; CN(C)[CH]NCBr + [H]; 3.985
cyano: CN(C)CNCC#N; CN(C)[CH]NCC#N + [H]; 4.003
formyl: CN(C)CNCC=O; CN(C)[CH]NCC=O + [H]; 4.011
carbamoyl: CN(C)CNCC(N)=O; CN(C)[CH]NCC(N)=O + [H]; 3.967
trifluoromethyl: CN(C)CNCC(F)(F)F; CN(C)[CH]NCC(F)(F)F + [H]; 3.999

## Deprotonation enthalpy

substituent: molecule; product; deprotonation enthalpy (eV)
methylsulfonyl: CS(=O)(=O)CC(O)(C#N)S(C)(=O)=O; CS(=O)(=O)CC([O-])(C#N)S(C)(=O)=O; 14.018
methoxy: COCC(O)(C#N)S(C)(=O)=O; COCC([O-])(C#N)S(C)(=O)=O; 14.359
4-chlorophenyl: CS(=O)(=O)C(O)(C#N)Cc1ccc(Cl)cc1; CS(=O)(=O)C([O-])(C#N)Cc1ccc(Cl)cc1; 14.162
amino: CS(=O)(=O)C(O)(C#N)CN; CS(=O)(=O)C([O-])(C#N)CN; 14.411
isopropenyl: C=C(C)CC(O)(C#N)S(C)(=O)=O; C=C(C)CC([O-])(C#N)S(C)(=O)=O; 14.280
H: CC(O)(C#N)S(C)(=O)=O; CC([O-])(C#N)S(C)(=O)=O; 14.402
nitro: CS(=O)(=O)C(O)(C#N)C[N+](=O)[O-]; CS(=O)(=O)C([O-])(C#N)C[N+](=O)[O-]; 13.903
2-oxopropyl: CC(=O)CCC(O)(C#N)S(C)(=O)=O; CC(=O)CCC([O-])(C#N)S(C)(=O)=O; 14.403
ethyl: CCCC(O)(C#N)S(C)(=O)=O; CCCC([O-])(C#N)S(C)(=O)=O; 14.389

## Proton affinity

substituent: molecule; product; proton affinity (eV)
benzyl: CC(=O)OC(C)CCc1ccccc1; CC(=[OH+])OC(C)CCc1ccccc1; 8.991
propynyl: CC#CCC(C)OC(C)=O; CC#CCC(C)OC(C)=[OH+]; 8.986
fluoromethyl: CC(=O)OC(C)CCF; CC(=[OH+])OC(C)CCF; 8.821
phenoxy: CC(=O)OC(C)COc1ccccc1; CC(=[OH+])OC(C)COc1ccccc1; 9.148
isopropenyl: C=C(C)CC(C)OC(C)=O; C=C(C)CC(C)OC(C)=[OH+]; 8.847
4-pyridyl: CC(=O)OC(C)Cc1ccncc1; CC(=[OH+])OC(C)Cc1ccncc1; 8.753
trifluoromethyl: CC(=O)OC(C)CC(F)(F)F; CC(=[OH+])OC(C)CC(F)(F)F; 8.596
fluoro: CC(=O)OC(C)CF; CC(=[OH+])OC(C)CF; 8.645
mercapto: CC(=O)OC(C)CS; CC(=[OH+])OC(C)CS; 8.674
ethyl: CCCC(C)OC(C)=O; CCCC(C)OC(C)=[OH+]; 8.778
bromo: CC(=O)OC(C)CBr; CC(=[OH+])OC(C)CBr; 8.639
H: CC(=O)OC(C)C; CC(=[OH+])OC(C)C; 8.726